**Computed geometry (gas phase, Å, at the energy minimum)**

CC(=O)[C@@H](O)/C=C\N, C5H9NO2:

17
C5H9NO2
H 0.7634 1.1222 -1.5314
H 0.5684 2.8139 0.1002
H 1.9454 -2.5958 0.0780
H 1.7217 -1.5982 -1.3882
C 0.1547 -1.4453 0.0628
H 2.1792 -0.8333 0.1238
N -0.7691 1.8652 1.3814
C -0.0162 1.9118 0.2237
H -0.7182 -0.7288 -1.7157
C 0.0920 0.9481 -0.7041
H -1.9948 -1.0496 0.4621
C -0.6343 -0.3675 -0.6815
H -1.0222 2.7615 1.7564
O -0.4053 -2.1057 0.9128
O -1.9191 -0.2701 -0.1093
H -1.5390 1.2159 1.3363
C 1.5934 -1.6445 -0.3075

Rotational constants (GHz): 3.038, 1.516, 1.306

OO/C=C/Cl, C2H3ClO2:

8
C2H3ClO2
H 0.5292 1.6792 -0.4425
Cl 2.1704 -0.3679 -1.5384
H -1.4215 -0.4956 1.7889
O -0.9865 0.8230 0.5426
H 0.3506 -1.4152 -0.3812
C 0.1493 0.6974 -0.2008
C 0.7254 -0.4322 -0.5975
O -1.5170 -0.4887 0.8289

Rotational constants (GHz): 17.612, 1.699, 1.556

CS(=O)(=O)[C@H]1C=C[C@@H](CF)C=C1, C8H11FO2S:

23
C8H11FO2S
H -3.0980 -0.6072 1.2155
O 2.9302 1.4649 -0.8313
C -2.1062 -0.3092 1.5549
C 0.4244 2.1629 -0.7761
C -1.0954 -1.3010 -0.4942
H -0.1739 -1.0474 -2.3659
H 0.4549 2.1488 0.3088
H -0.5465 1.8442 -1.1414
C 1.3499 -0.5545 0.7269
H -1.3023 -2.2305 1.4018
F -1.8846 0.9862 1.1118
C 1.2501 -0.5408 -0.7636
C -1.0386 -1.2422 1.0023
O 1.5330 1.0287 -2.8391
H 2.0608 -1.1281 -1.2092
H -2.0329 -1.6188 -0.9352
C 0.3202 -0.8681 1.5120
H 0.6791 3.1486 -1.1588
S 1.6719 1.0916 -1.4121
C -0.0737 -0.9898 -1.2908
H 2.3076 -0.2873 1.1517
H -2.0822 -0.2922 2.6443
H 0.4522 -0.8589 2.5876

Rotational constants (GHz): 1.541, 0.578, 0.556

CS(=O)(=O)[C@H]1C=C[C@H](CF)C=C1, C8H11FO2S:

23
C8H11FO2S
F 2.6209 2.5929 1.4926
H 1.6634 -1.0457 -1.4803
O -2.5395 -1.8319 -1.5528
C 1.0336 -0.3964 -0.8881
C -0.7002 1.3046 0.5694
S -1.1489 -1.9794 -1.2327
H -1.5789 -1.7925 1.0788
H -1.4568 -3.4760 0.4914
H 2.5941 0.2199 0.3600
C -1.2170 0.6194 -0.4506
C -1.0178 -2.4818 0.4546
C 0.7369 1.2304 0.9868
H -0.5172 -0.1105 -2.3383
C -0.4098 -0.3337 -1.2707
H 0.7901 0.8951 2.0293
H -1.3401 1.9753 1.1308
H 0.7500 3.3160 1.5731
H 1.4067 3.0055 -0.0547
O -0.3166 -2.8397 -2.0227
C 1.5388 0.2964 0.1330
C 1.3395 2.6290 0.9657
H 0.0306 -2.5161 0.7358
H -2.2619 0.7192 -0.7104

Rotational constants (GHz): 2.135, 0.429, 0.401

CCO[C@@]12OCOC[C@@H]1O[C@@H](C(F)(F)F)S2, C8H11F3O4S:

27
C8H11F3O4S
C 2.2006 1.0810 0.5020
H 0.3158 -2.7259 0.3185
C 0.1819 -0.0908 0.3329
H 2.5865 0.5633 -0.3843
C 1.4516 -2.9808 -1.4967
H 0.5784 -3.1356 -2.1265
F -3.9891 1.9574 1.0287
H 1.8543 -3.9520 -1.2145
H 2.9875 1.2756 1.2210
F -3.4119 0.4372 -0.3793
H -2.0203 1.2448 2.4686
O -1.1984 1.7925 0.7038
O 1.2633 0.2485 1.1642
H -1.0816 0.8231 -1.1335
H 1.9449 -2.0326 0.3824
C -1.9477 0.8770 1.4468
C 0.6170 2.1011 -0.8146
F -4.0723 -0.1191 1.6014
H 2.2059 -2.4480 -2.0728
H 0.1762 3.0714 -1.0251
O 1.6383 2.3010 0.1433
S -1.1316 -0.7571 1.4200
C 1.0813 -2.2017 -0.2612
O 0.5493 -0.9448 -0.6890
C -0.4467 1.1492 -0.3079
H 1.0389 1.6842 -1.7353
C -3.3720 0.7812 0.9071

Rotational constants (GHz): 0.753, 0.361, 0.291

CCO[C@@]12OCOC[C@@H]1O[C@H](C(F)(F)F)S2, C8H11F3O4S:

27
C8H11F3O4S
C 0.3049 1.4691 -1.7781
F 3.8591 1.8499 1.6790
H -0.5153 1.9896 0.1437
C 0.2508 1.3283 -0.2713
O -1.4553 -0.2693 -0.0128
H 0.7775 2.4091 -2.0488
H 1.3640 1.9765 2.2996
F 3.1985 0.3880 3.1208
C 1.6152 1.1802 1.5946
H -3.9511 -0.7517 0.6092
C 0.5398 -0.8071 -2.0087
H -3.8638 -2.5099 0.4431
C -3.4341 -1.5673 0.1080
H 1.1419 -1.5713 -2.4854
O 1.5224 1.6115 0.2681
C -0.0900 -0.1092 0.1335
H -0.5120 -0.8769 -2.3117
H -1.7870 -1.6262 1.4999
O 1.0642 0.4310 -2.3644
H -3.5967 -1.4753 -0.9643
F 3.4885 -0.1765 1.0580
H -1.4232 -2.3363 -0.0822
C 3.0636 0.7916 1.8522
H -0.7213 1.4511 -2.1609
S 0.4760 -0.2233 1.8686
C -1.9611 -1.5344 0.4239
O 0.6446 -1.0414 -0.6138

Rotational constants (GHz): 0.821, 0.353, 0.292